# Computed vibrations (gas phase, harmonic)

## C#C[C@@H]1COC(=O)[C@@H]1Oc1ccccc1, C12H10O3

Harmonic vibrations (cm^-1): 32, 57, 76, 101, 133, 172, 197, 231, 261, 299, 408, 420, 444, 488, 510, 543, 557, 621, 656, 666, 678, 699, 704, 736, 766, 841, 849, 890, 910, 924, 982, 999, 1006, 1020, 1048, 1060, 1071, 1096, 1106, 1136, 1171, 1196, 1202, 1239, 1268, 1275, 1315, 1327, 1350, 1362, 1372, 1412, 1492, 1526, 1533, 1641, 1650, 1850, 2186, 3055, 3090, 3103, 3160, 3186, 3194, 3206, 3213, 3217, 3464
Zero-point energy: 506.3 kJ/mol
Entropy at 298.15 K (vibrations below 60 cm^-1 counted as 60): 469.4 J/(mol K)
Rotational constants (GHz): 1.017, 0.436, 0.332

## C#C[C@@H]1COC(=O)[C@@H]1S(C)(=O)=O, C7H8O4S

Harmonic vibrations (cm^-1): 51, 78, 111, 148, 156, 188, 209, 246, 272, 280, 354, 429, 457, 486, 491, 546, 603, 661, 671, 674, 698, 778, 802, 896, 919, 977, 985, 1048, 1064, 1075, 1118, 1172, 1206, 1213, 1235, 1275, 1330, 1346, 1361, 1387, 1413, 1455, 1457, 1525, 1838, 2189, 3050, 3067, 3103, 3127, 3169, 3171, 3195, 3464
Zero-point energy: 384.1 kJ/mol
Entropy at 298.15 K (vibrations below 60 cm^-1 counted as 60): 445.0 J/(mol K)
Rotational constants (GHz): 1.083, 0.977, 0.611

## C#C[C@@H]1COC(=O)[C@H]1S(C)(=O)=O, C7H8O4S

Harmonic vibrations (cm^-1): 49, 64, 116, 136, 158, 183, 203, 241, 268, 277, 354, 396, 474, 492, 528, 561, 628, 665, 668, 694, 763, 775, 852, 860, 906, 982, 986, 999, 1035, 1087, 1114, 1177, 1201, 1212, 1236, 1266, 1290, 1360, 1369, 1379, 1414, 1456, 1463, 1521, 1837, 2181, 3064, 3086, 3100, 3134, 3170, 3171, 3186, 3460
Zero-point energy: 384.3 kJ/mol
Entropy at 298.15 K (vibrations below 60 cm^-1 counted as 60): 447.5 J/(mol K)
Rotational constants (GHz): 1.249, 0.731, 0.607